# Bonds broken and formed, calculated (gas phase, 298.15 K, bond dissociation enthalpies in kcal/mol, ±0.5 kcal/mol)

CN(CCO)C(=O)CN + F -> CN(CF)C(=O)CN + CO; broken C-C in CN(CCO)C(=O)CN 80.3, F-H in F 136.3; formed C-F in CN(CF)C(=O)CN 108.4, C-H in CO 96.0; ΔH 216.6 - 204.4 = 12.2 kcal/mol